## Computed bond dissociation enthalpies of C#Cc1ccc2cc(C(C)=O)oc2c1 (gas phase, 298.15 K, machine-learned potential, ±0.6 kcal/mol)

{"bond": "C-C", "radicals_formed": "[C]#C + CC(=O)c1cc2cc[c]cc2o1", "bond_dissociation_enthalpy_kcal_per_mol": 139.9}
{"bond": "C-C", "radicals_formed": "C#Cc1ccc2c[c]oc2c1 + C[C]=O", "bond_dissociation_enthalpy_kcal_per_mol": 105.8}
{"bond": "C-C", "radicals_formed": "C#Cc1ccc2cc([C]=O)oc2c1 + [CH3]", "bond_dissociation_enthalpy_kcal_per_mol": 87.4}
{"bond": "C-H", "radicals_formed": "[C]#Cc1ccc2cc(C(C)=O)oc2c1 + [H]", "bond_dissociation_enthalpy_kcal_per_mol": 130.2}
{"bond": "C-H", "radicals_formed": "C#Cc1[c]cc2cc(C(C)=O)oc2c1 + [H]", "bond_dissociation_enthalpy_kcal_per_mol": 114.6}
{"bond": "C-H", "radicals_formed": "C#Cc1c[c]c2cc(C(C)=O)oc2c1 + [H]", "bond_dissociation_enthalpy_kcal_per_mol": 114.0}
{"bond": "C-H", "radicals_formed": "C#Cc1ccc2[c]c(C(C)=O)oc2c1 + [H]", "bond_dissociation_enthalpy_kcal_per_mol": 121.4}
{"bond": "C-H", "radicals_formed": "C#Cc1ccc2cc(C([CH2])=O)oc2c1 + [H]", "bond_dissociation_enthalpy_kcal_per_mol": 95.9}
{"bond": "C-H", "radicals_formed": "C#Cc1[c]c2oc(C(C)=O)cc2cc1 + [H]", "bond_dissociation_enthalpy_kcal_per_mol": 116.5}